## Enthalpies of homolysis, calculated (gas phase, 298.15 K, some bonds left out, ±0.02 eV)

### CC(=O)Oc1cnn[nH]1

bond,radicals formed,enthalpy of homolysis (eV)
C-C,methyl radical ([CH3]) + O=[C]Oc1cnn[nH]1,4.240
C-O,acetyl radical (C[C]=O) + [O]c1cnn[nH]1,2.951
C-O,CC([O])=O + [c]1cnn[nH]1,4.580
C-H,[CH2]C(=O)Oc1cnn[nH]1 + hydrogen atom ([H]),4.261
C-H,CC(=O)Oc1[c]nn[nH]1 + hydrogen atom ([H]),5.226
N-H,CC(=O)OC1=CN=N[N]1 + hydrogen atom ([H]),4.370

### CC(=O)c1cc(F)ccn1

bond,radicals formed,enthalpy of homolysis (eV)
C-C,methyl radical ([CH3]) + O=[C]c1cc(F)ccn1,3.870
C-C,acetyl radical (C[C]=O) + Fc1c[c]ncc1,4.081
C-F,CC(=O)c1c[c]ccn1 + fluorine atom ([F]),5.464
C-H,[CH2]C(=O)c1cc(F)ccn1 + hydrogen atom ([H]),4.145
C-H,CC(=O)c1[c]c(F)ccn1 + hydrogen atom ([H]),5.105
C-H,CC(=O)c1cc(F)[c]cn1 + hydrogen atom ([H]),5.039
C-H,CC(=O)c1cc(F)c[c]n1 + hydrogen atom ([H]),4.696

### COc1cc(S(C)(=O)=O)on1

bond,radicals formed,enthalpy of homolysis (eV)
C-O,methyl radical ([CH3]) + CS(=O)(=O)c1cc([O])no1,3.195
C-O,methoxy radical (C[O]) + CS(=O)(=O)c1c[c]no1,4.723
C-S,COc1c[c]on1 + C[S](=O)=O,3.551
C-S,COc1cc([S](=O)=O)on1 + methyl radical ([CH3]),3.221
C-H,[CH2]Oc1cc(S(C)(=O)=O)on1 + hydrogen atom ([H]),4.344
C-H,COc1[c]c(S(C)(=O)=O)on1 + hydrogen atom ([H]),5.373
C-H,[CH2]S(=O)(=O)c1cc(OC)no1 + hydrogen atom ([H]),4.542

### ClCNc1cccc(C2CC2)c1

bond,radicals formed,enthalpy of homolysis (eV)
C-Cl,chlorine atom ([Cl]) + [CH2]Nc1cccc(C2CC2)c1,3.420
C-N,[CH2]Cl + [NH]c1cccc(C2CC2)c1,3.252
C-N,[NH]CCl + [c]1cccc(C2CC2)c1,4.466
C-C,ClCNc1c[c]ccc1 + [CH]1CC1,4.900
C-H,Cl[CH]Nc1cccc(C2CC2)c1 + hydrogen atom ([H]),4.117
N-H,ClC[N]c1cccc(C2CC2)c1 + hydrogen atom ([H]),3.989
C-H,ClCNc1[c]ccc(C2CC2)c1 + hydrogen atom ([H]),4.923
C-H,ClCNc1c[c]cc(C2CC2)c1 + hydrogen atom ([H]),4.883
C-H,ClCNc1cc[c]c(C2CC2)c1 + hydrogen atom ([H]),4.916
C-H,ClCNc1cccc([C]2CC2)c1 + hydrogen atom ([H]),4.244
C-H,ClCNc1cccc(C2[CH]C2)c1 + hydrogen atom ([H]),4.693
C-H,ClCNc1[c]c(C2CC2)ccc1 + hydrogen atom ([H]),4.865

### O=S(=O)(C1CCCCC1)C1CCCCO1

bond,radicals formed,enthalpy of homolysis (eV)
C-S,O=[S](=O)C1CCCCO1 + [CH]1CCCCC1,3.012
C-S,O=[S](=O)C1CCCCC1 + [CH]1CCCCO1,2.863
C-H,O=S(=O)([C]1CCCCC1)C1CCCCO1 + hydrogen atom ([H]),4.148
C-H,O=S(=O)(C1[CH]CCCC1)C1CCCCO1 + hydrogen atom ([H]),4.320
C-H,O=S(=O)(C1C[CH]CCC1)C1CCCCO1 + hydrogen atom ([H]),4.309
C-H,O=S(=O)(C1CC[CH]CC1)C1CCCCO1 + hydrogen atom ([H]),4.306
C-H,O=S(=O)([C]1CCCCO1)C1CCCCC1 + hydrogen atom ([H]),4.077
C-H,O=S(=O)(C1CCCCC1)C1C[CH]CCO1 + hydrogen atom ([H]),4.327
C-H,O=S(=O)(C1CCCCC1)C1CC[CH]CO1 + hydrogen atom ([H]),4.349
C-H,O=S(=O)(C1CCCCC1)C1CCC[CH]O1 + hydrogen atom ([H]),4.226

### Fc1nc(Br)ns1

bond,radicals formed,enthalpy of homolysis (eV)
C-F,fluorine atom ([F]) + Brc1n[c]sn1,5.363
C-Br,Fc1n[c]ns1 + bromine atom ([Br]),3.460

### C#Cc1ccc2ccc(C=C)cc2n1

bond,radicals formed,enthalpy of homolysis (eV)
C-C,[C]#C + C=Cc1ccc2cc[c]nc2c1,5.730
C-C,C#Cc1ccc2cc[c]cc2n1 + vinyl radical ([CH]=C),5.055
C-H,[C]#Cc1ccc2ccc(C=C)cc2n1 + hydrogen atom ([H]),5.747
C-H,C#Cc1[c]cc2ccc(C=C)cc2n1 + hydrogen atom ([H]),4.946
C-H,C#Cc1c[c]c2ccc(C=C)cc2n1 + hydrogen atom ([H]),4.887
C-H,C#Cc1ccc2[c]cc(C=C)cc2n1 + hydrogen atom ([H]),4.894
C-H,C#Cc1ccc2c[c]c(C=C)cc2n1 + hydrogen atom ([H]),4.875
C-H,C#Cc1ccc2ccc([C]=C)cc2n1 + hydrogen atom ([H]),4.453
C-H,[CH]=Cc1ccc2ccc(C#C)nc2c1 + hydrogen atom ([H]),4.806
C-H,C#Cc1ccc2ccc(C=C)[c]c2n1 + hydrogen atom ([H]),5.006

### COC(=O)CC(=O)Nc1cccnn1

bond,radicals formed,enthalpy of homolysis (eV)
C-O,methyl radical ([CH3]) + [O]C(=O)CC(=O)Nc1cccnn1,3.936
C-O,methoxy radical (C[O]) + O=[C]CC(=O)Nc1cccnn1,4.433
C-C,CO[C]=O + [CH2]C(=O)Nc1cccnn1,3.876
C-C,[CH2]C(=O)OC + O=[C]Nc1cccnn1,3.676
C-N,COC(=O)C[C]=O + [NH]c1cccnn1,3.965
C-N,COC(=O)CC([NH])=O + [c]1cccnn1,4.944
C-H,[CH2]OC(=O)CC(=O)Nc1cccnn1 + hydrogen atom ([H]),4.347
C-H,COC(=O)[CH]C(=O)Nc1cccnn1 + hydrogen atom ([H]),4.015
N-H,COC(=O)CC(=O)[N]c1cccnn1 + hydrogen atom ([H]),4.572
C-H,COC(=O)CC(=O)Nc1[c]ccnn1 + hydrogen atom ([H]),4.877
C-H,COC(=O)CC(=O)Nc1c[c]cnn1 + hydrogen atom ([H]),4.848
C-H,COC(=O)CC(=O)Nc1cc[c]nn1 + hydrogen atom ([H]),4.764